Electron affinities of radicals, calculated (gas phase, 298.15 K, from a machine-learned potential, ±0.5 kcal/mol):

radical               anion                  electron affinity (kcal/mol)
C=CN1CCC(CO)[CH]C1=O  C=CN1CCC(CO)[CH-]C1=O  45.8
C=CN1CCC(C[O])CC1=O   C=CN1CCC(C[O-])CC1=O   54.9